Conformers of C#CCOC(=N)CC=C, calculated (isolated molecules, atoms numbered as in the SMILES, hydrogens last, ±0.4 kJ/mol)

| conformer | shape | ΔE (kJ/mol) |
| --- | --- | --- |
| 1 | C2-C3-O4-C5 179°; C3-O4-C5-N6 2°; O4-C5-C7-C8 -164°; C5-C7-C8-C9 -111° | 0.00 |
| 2 | C2-C3-O4-C5 80°; C3-O4-C5-N6 6°; O4-C5-C7-C8 -162°; C5-C7-C8-C9 -110° | 2.21 |
| 3 | C2-C3-O4-C5 -80°; C3-O4-C5-N6 -1°; O4-C5-C7-C8 -164°; C5-C7-C8-C9 -112° | 2.40 |
| 4 | C2-C3-O4-C5 179°; C3-O4-C5-N6 1°; O4-C5-C7-C8 64°; C5-C7-C8-C9 121° | 3.51 |